Bond dissociation enthalpy by substituent (computed, gas phase, 298.15 K, from a machine-learned potential, ±0.6 kcal/mol)

substituent	molecule	product	bond dissociation enthalpy (kcal/mol)
4-chlorophenyl	Clc1ccc(C(Br)CC2CC2)cc1	Clc1ccc([CH]Br)cc1 + [CH2]C1CC1	76.0
cyano	N#CC(Br)CC1CC1	N#C[CH]Br + [CH2]C1CC1	80.4
methyl	CC(Br)CC1CC1	C[CH]Br + [CH2]C1CC1	86.7
ethyl	CCC(Br)CC1CC1	CC[CH]Br + [CH2]C1CC1	86.9
H	BrCCC1CC1	[CH2]Br + [CH2]C1CC1	87.2
2-hydroxyethyl	OCCC(Br)CC1CC1	OCC[CH]Br + [CH2]C1CC1	87.4

substituent	molecule	product	bond dissociation enthalpy (kcal/mol)
ethyl	CCc1cccc2ccc(O)cc12	CCc1cccc2[c]cc(O)cc12 + [H]	113.1
phenyl	Oc1ccc2cccc(-c3ccccc3)c2c1	Oc1c[c]c2cccc(-c3ccccc3)c2c1 + [H]	113.1
acetyl	CC(=O)c1cccc2ccc(O)cc12	CC(=O)c1cccc2[c]cc(O)cc12 + [H]	113.2
methylthio	CSc1cccc2ccc(O)cc12	CSc1cccc2[c]cc(O)cc12 + [H]	113.2
formyl	O=Cc1cccc2ccc(O)cc12	O=Cc1cccc2[c]cc(O)cc12 + [H]	113.3
ethynyl	C#Cc1cccc2ccc(O)cc12	C#Cc1cccc2[c]cc(O)cc12 + [H]	113.4
methylsulfonyl	CS(=O)(=O)c1cccc2ccc(O)cc12	CS(=O)(=O)c1cccc2[c]cc(O)cc12 + [H]	113.4
cyano	N#Cc1cccc2ccc(O)cc12	N#Cc1cccc2[c]cc(O)cc12 + [H]	113.6